## Effects of one substituent, calculated (gas phase, 298.15 K, from a machine-learned potential, ±2 kJ/mol)

### Bond dissociation enthalpy

| substituent | molecule | product | bond dissociation enthalpy (kJ/mol) |
| --- | --- | --- | --- |
| fluoro | COC(F)(CNC(C)=O)OC | [CH2]OC(F)(CNC(C)=O)OC + [H] | 418 |
| isopropyl | COC(CNC(C)=O)(OC)C(C)C | [CH2]OC(CNC(C)=O)(OC)C(C)C + [H] | 407 |
| mercapto | COC(S)(CNC(C)=O)OC | [CH2]OC(S)(CNC(C)=O)OC + [H] | 414 |
| dimethylphosphino | COC(CNC(C)=O)(OC)P(C)C | [CH2]OC(CNC(C)=O)(OC)P(C)C + [H] | 402 |
| benzyl | COC(CNC(C)=O)(Cc1ccccc1)OC | [CH2]OC(CNC(C)=O)(Cc1ccccc1)OC + [H] | 411 |
| H | COC(CNC(C)=O)OC | [CH2]OC(CNC(C)=O)OC + [H] | 404 |

### Deprotonation enthalpy

| substituent | molecule | product | deprotonation enthalpy (kJ/mol) |
| --- | --- | --- | --- |
| methylthio | CSCNC(=O)CC1CC1 | CSCNC(=O)[CH-]C1CC1 | 1538 |
| hydroxy | O=C(CC1CC1)NCO | O=C([CH-]C1CC1)NCO | 1532 |
| phenoxy | O=C(CC1CC1)NCOc1ccccc1 | O=C([CH-]C1CC1)NCOc1ccccc1 | 1527 |
| trifluoromethyl | O=C(CC1CC1)NCC(F)(F)F | O=C([CH-]C1CC1)NCC(F)(F)F | 1535 |
| acetoxy | CC(=O)OCNC(=O)CC1CC1 | CC(=O)OCNC(=O)[CH-]C1CC1 | 1542 |
| aminomethyl | NCCNC(=O)CC1CC1 | NCCNC(=O)[CH-]C1CC1 | 1557 |
| methyl | CCNC(=O)CC1CC1 | CCNC(=O)[CH-]C1CC1 | 1568 |
| methoxy | COCNC(=O)CC1CC1 | COCNC(=O)[CH-]C1CC1 | 1548 |
| fluoro | O=C(CC1CC1)NCF | O=C([CH-]C1CC1)NCF | 1533 |
| methylsulfonyl | CS(=O)(=O)CNC(=O)CC1CC1 | CS(=O)(=O)CNC(=O)[CH-]C1CC1 | 1497 |
| mercapto | O=C(CC1CC1)NCS | O=C([CH-]C1CC1)NCS | 1533 |
| tert-butyl | CC(C)(C)CNC(=O)CC1CC1 | CC(C)(C)CNC(=O)[CH-]C1CC1 | 1562 |
| H | CNC(=O)CC1CC1 | CNC(=O)[CH-]C1CC1 | 1572 |
| 4-aminophenyl | Nc1ccc(CNC(=O)CC2CC2)cc1 | Nc1ccc(CNC(=O)[CH-]C2CC2)cc1 | 1555 |
| chloro | O=C(CC1CC1)NCCl | O=C([CH-]C1CC1)NCCl | 1518 |
| acetamido | CC(=O)NCNC(=O)CC1CC1 | CC(=O)NCNC(=O)[CH-]C1CC1 | 1528 |
| methoxycarbonyl | COC(=O)CNC(=O)CC1CC1 | COC(=O)CNC(=O)[CH-]C1CC1 | 1555 |
| ethyl | CCCNC(=O)CC1CC1 | CCCNC(=O)[CH-]C1CC1 | 1567 |
| dimethylamino | CN(C)CNC(=O)CC1CC1 | CN(C)CNC(=O)[CH-]C1CC1 | 1555 |
| 2-furyl | O=C(CC1CC1)NCc1ccco1 | O=C([CH-]C1CC1)NCc1ccco1 | 1550 |